Conformers (computed, gas phase, atoms numbered as in the SMILES, hydrogens last, machine-learned potential, ±0.1 kcal/mol):

**COc1cc(F)cc(NB(O)O)c1F**

conformer: shape | relative energy (kcal/mol)
- 1: C1-O2-C3-C4 -1°; C7-C8-N9-B10 0°; C8-N9-B10-O11 0°; N9-B10-O11-H21 -180°; N9-B10-O12-H22 -180° | 0.00
- 2: C1-O2-C3-C4 0°; C7-C8-N9-B10 130°; C8-N9-B10-O11 178°; N9-B10-O11-H21 173°; N9-B10-O12-H22 173° | 4.31

**O[C@@H](c1conc1F)[C@@]12NCCCC[C@H]1CCN2**

- 1: H19-O1-C2-C3 -159°; O1-C2-C3-C4 38°; O1-C2-C9-N10 52°; hydrogen bond O1-H···N10 1.99 Å | 0.00
- 2: H19-O1-C2-C3 -75°; O1-C2-C3-C4 50°; O1-C2-C9-N10 57°; hydrogen bond O1-H···N18 2.21 Å | 0.73
- 3: H19-O1-C2-C3 -77°; O1-C2-C3-C4 -133°; O1-C2-C9-N10 56°; hydrogen bond O1-H···N18 2.20 Å; hydrogen bond N10-H···O1 2.20 Å | 1.38
- 4: H19-O1-C2-C3 -83°; O1-C2-C3-C4 23°; O1-C2-C9-N10 -50°; hydrogen bond O1-H···N10 2.06 Å | 1.74
- 5: H19-O1-C2-C3 -149°; O1-C2-C3-C4 -132°; O1-C2-C9-N10 46°; hydrogen bond O1-H···N10 2.02 Å | 3.31

**O[C@@H](c1conc1F)[C@]12NCCCC[C@H]1CCN2**

- 1: H19-O1-C2-C3 -89°; O1-C2-C3-C4 20°; O1-C2-C9-N10 -51°; hydrogen bond O1-H···N10 2.02 Å | 0.00
- 2: H19-O1-C2-C3 179°; O1-C2-C3-C4 87°; O1-C2-C9-N10 -64°; hydrogen bond O1-H···N18 2.21 Å | 1.38
- 3: H19-O1-C2-C3 -89°; O1-C2-C3-C4 25°; O1-C2-C9-N10 -55°; hydrogen bond O1-H···N10 2.06 Å | 2.25
- 4: H19-O1-C2-C3 -89°; O1-C2-C3-C4 -133°; O1-C2-C9-N10 -54°; hydrogen bond O1-H···N10 2.11 Å | 3.79

**O=C(OCC(F)F)OCC(F)F**

- 1: O1-C2-O3-C4 -3°; C2-O3-C4-C5 80°; O3-C4-C5-F6 62°; O1-C2-O8-C9 -3°; C2-O8-C9-C10 79° | 0.00
- 2: O1-C2-O3-C4 -2°; C2-O3-C4-C5 80°; O3-C4-C5-F6 62°; O1-C2-O8-C9 2°; C2-O8-C9-C10 -80° | 0.15
- 3: O1-C2-O3-C4 -2°; C2-O3-C4-C5 78°; O3-C4-C5-F6 178°; O1-C2-O8-C9 5°; C2-O8-C9-C10 107° | 0.56
- 4: O1-C2-O3-C4 5°; C2-O3-C4-C5 108°; O3-C4-C5-F6 176°; O1-C2-O8-C9 1°; C2-O8-C9-C10 174° | 0.97
- 5: O1-C2-O3-C4 -3°; C2-O3-C4-C5 79°; O3-C4-C5-F6 61°; O1-C2-O8-C9 4°; C2-O8-C9-C10 100° | 1.25

**COc1ccc([C@@H](O)/C=C\CC#N)cc1**

- 1: C1-O2-C3-C4 1°; C5-C6-C7-O8 114°; C6-C7-O8-H22 -51°; C6-C7-C9-C10 52°; C9-C10-C11-C12 58° | 0.00
- 2: C1-O2-C3-C4 -180°; C5-C6-C7-O8 -60°; C6-C7-O8-H22 -39°; C6-C7-C9-C10 -115°; C9-C10-C11-C12 83° | 0.10
- 3: C1-O2-C3-C4 1°; C5-C6-C7-O8 142°; C6-C7-O8-H22 -47°; C6-C7-C9-C10 117°; C9-C10-C11-C12 -78° | 0.33
- 4: C1-O2-C3-C4 176°; C5-C6-C7-O8 110°; C6-C7-O8-H22 -45°; C6-C7-C9-C10 38°; C9-C10-C11-C12 -112° | 0.52

**COC(=O)CCc1cccc(S(C)(=O)=O)c1**

- 1: C1-O2-C3-O4 -1°; O2-C3-C5-C6 158°; C3-C5-C6-C7 -70°; C5-C6-C7-C8 97°; C10-C11-S12-C13 88° | 0.00
- 2: C1-O2-C3-O4 0°; O2-C3-C5-C6 156°; C3-C5-C6-C7 -69°; C5-C6-C7-C8 97°; C10-C11-S12-C13 86° | 0.01
- 3: C1-O2-C3-O4 -1°; O2-C3-C5-C6 151°; C3-C5-C6-C7 -69°; C5-C6-C7-C8 95°; C10-C11-S12-C13 86° | 0.05
- 4: C1-O2-C3-O4 1°; O2-C3-C5-C6 -158°; C3-C5-C6-C7 65°; C5-C6-C7-C8 77°; C10-C11-S12-C13 -103° | 0.14
- 5: C1-O2-C3-O4 1°; O2-C3-C5-C6 -153°; C3-C5-C6-C7 68°; C5-C6-C7-C8 -98°; C10-C11-S12-C13 88° | 0.16